# Tautomers (calculated, isolated molecules, 298.15 K, machine-learned potential, ±2 kJ/mol)

tautomer A	tautomer B	ΔH (A to B) (kJ/mol)	ΔG (A to B) (kJ/mol)
CON1CCC(c2ccccc2)C=C1O	CON1CCC(c2ccccc2)CC1=O	-74.3	-76.4
CON1CCCC=C1O	CON1CCCCC1=O	-77.0	-78.0
CS(=O)(=O)C1C=C(O)N(C#N)CC1	CS(=O)(=O)C1CCN(C#N)C(=O)C1	-65.9	-66.1
CS(=O)(=O)C1C=C(O)N(C=O)CC1	CS(=O)(=O)C1CCN(C=O)C(=O)C1	-52.3	-55.8
CS(=O)(=O)C1C=C(O)N(CN)CC1	CS(=O)(=O)C1CCN(CN)C(=O)C1	-83.5	-86.7
CS(=O)(=O)C1C=C(O)N(Cc2ccccc2)CC1	CS(=O)(=O)C1CCN(Cc2ccccc2)C(=O)C1	-87.7	-88.8
CS(=O)(=O)C1C=C(O)N(Cl)CC1	CS(=O)(=O)C1CCN(Cl)C(=O)C1	-67.0	-68.5
CS(=O)(=O)C1C=C(O)N(F)CC1	CS(=O)(=O)C1CCN(F)C(=O)C1	-54.3	-54.8